Computed enthalpies of homolysis (gas phase, 298.15 K, ±0.6 kcal/mol)

**COc1ccc(CNC(=O)C(N)C(C)C)cc1**

bond,radicals formed,enthalpy of homolysis (kcal/mol)
C-H,COc1[c]cc(CNC(=O)C(N)C(C)C)cc1 + hydrogen atom ([H]),112.4
C-H,COc1c[c]c(CNC(=O)C(N)C(C)C)cc1 + hydrogen atom ([H]),112.1
N-H,COc1ccc(C[N]C(=O)C(N)C(C)C)cc1 + hydrogen atom ([H]),109.5
C-O,methoxy radical (C[O]) + CC(C)C(N)C(=O)NCc1cc[c]cc1,101.7
C-H,[CH2]C(C)C(N)C(=O)NCc1ccc(OC)cc1 + hydrogen atom ([H]),100.8
N-H,COc1ccc(CNC(=O)C([NH])C(C)C)cc1 + hydrogen atom ([H]),99.9
C-N,COc1ccc(C[NH])cc1 + CC(C)C(N)[C]=O,99.3
C-H,[CH2]Oc1ccc(CNC(=O)C(N)C(C)C)cc1 + hydrogen atom ([H]),97.5
C-H,COc1ccc(CNC(=O)C(N)[C](C)C)cc1 + hydrogen atom ([H]),97.3
C-C,COc1cc[c]cc1 + [CH2]NC(=O)C(N)C(C)C,96.8
C-C,C[CH]C(N)C(=O)NCc1ccc(OC)cc1 + methyl radical ([CH3]),89.8
C-N,[CH2]c1ccc(OC)cc1 + CC(C)C(N)C([NH])=O,85.6
C-H,COc1ccc(CNC(=O)[C](N)C(C)C)cc1 + hydrogen atom ([H]),84.5
C-C,COc1ccc(CN[C]=O)cc1 + CC(C)[CH]N,83.5
C-N,COc1ccc(CNC(=O)[CH]C(C)C)cc1 + amino radical ([NH2]),83.0
C-H,COc1ccc([CH]NC(=O)C(N)C(C)C)cc1 + hydrogen atom ([H]),82.1
C-C,COc1ccc(CNC(=O)[CH]N)cc1 + isopropyl radical (C[CH]C),76.4
C-O,methyl radical ([CH3]) + CC(C)C(N)C(=O)NCc1ccc([O])cc1,64.0

**CP(C)C(N)C(=O)NCC=O**

bond,radicals formed,enthalpy of homolysis (kcal/mol)
N-H,CP(C)C(N)C(=O)[N]CC=O + hydrogen atom ([H]),110.9
C-N,CP(C)C(N)[C]=O + [NH]CC=O,99.9
N-H,CP(C)C([NH])C(=O)NCC=O + hydrogen atom ([H]),99.0
C-H,[CH2]P(C)C(N)C(=O)NCC=O + hydrogen atom ([H]),98.9
C-N,CP(C)C(N)C([NH])=O + [CH2]C=O,92.7
C-H,CP(C)C(N)C(=O)NC[C]=O + hydrogen atom ([H]),90.5
C-H,CP(C)[C](N)C(=O)NCC=O + hydrogen atom ([H]),81.1
C-C,CP(C)[CH]N + O=[C]NCC=O,80.7
C-N,CP(C)[CH]C(=O)NCC=O + amino radical ([NH2]),80.2
C-H,CP(C)C(N)C(=O)N[CH]C=O + hydrogen atom ([H]),79.2
C-C,[CH2]NC(=O)C(N)P(C)C + formyl radical ([CH]=O),76.5
C-P,methyl radical ([CH3]) + C[P]C(N)C(=O)NCC=O,75.1
C-P,C[P]C + N[CH]C(=O)NCC=O,60.6

**CP(C)CNC(=O)C(N)C(F)(F)F**

bond,radicals formed,enthalpy of homolysis (kcal/mol)
C-F,CP(C)CNC(=O)C(N)[C](F)F + fluorine atom ([F]),127.2
N-H,CP(C)C[N]C(=O)C(N)C(F)(F)F + hydrogen atom ([H]),103.6
N-H,CP(C)CNC(=O)C([NH])C(F)(F)F + hydrogen atom ([H]),102.5
C-N,CP(C)C[NH] + NC([C]=O)C(F)(F)F,98.3
C-H,[CH2]P(C)CNC(=O)C(N)C(F)(F)F + hydrogen atom ([H]),97.9
C-N,[CH2]P(C)C + [NH]C(=O)C(N)C(F)(F)F,93.3
C-H,CP(C)[CH]NC(=O)C(N)C(F)(F)F + hydrogen atom ([H]),90.9
C-N,CP(C)CNC(=O)[CH]C(F)(F)F + amino radical ([NH2]),86.2
C-C,CP(C)CNC(=O)[CH]N + F[C](F)F,85.4
C-H,CP(C)CNC(=O)[C](N)C(F)(F)F + hydrogen atom ([H]),83.6
C-C,CP(C)CN[C]=O + N[CH]C(F)(F)F,79.0
C-P,methyl radical ([CH3]) + C[P]CNC(=O)C(N)C(F)(F)F,76.9
C-P,C[P]C + [CH2]NC(=O)C(N)C(F)(F)F,66.3